Calculated heats of reaction (isolated molecules, 298.15 K, ±0.7 kcal/mol)

reaction,reaction enthalpy (kcal/mol)
CCOCP(C)c1n[nH]c(Cl)n1 + Cl = CCOCP(C)c1nc[nH]n1 + ClCl,26.6
CC + COCP(C)c1nc[nH]n1 = CCOCP(C)c1nc[nH]n1 + C,-6.0
CCOC(Cl)P(C)c1nc[nH]n1 + Cl = CCOCP(C)c1nc[nH]n1 + ClCl,32.9
CC(Cl)OCP(C)c1nc[nH]n1 + Cl = CCOCP(C)c1nc[nH]n1 + ClCl,35.2